# Isomers of C18H32O2S (computed, isolated molecules, 298.15 K, ±0.013 eV)

| isomer | enthalpy above the lowest of these (eV) |
| --- | --- |
| CC(C)(C)[C@H]1CCC[C@H]2[C@H]3CCC[C@@H](S(C)(=O)=O)[C@@H]3C[C@H]21 | 0.000 |
| CC(C)(C)[C@H]1CCC[C@H]2[C@H]3CCC[C@H](S(C)(=O)=O)[C@H]3C[C@@H]21 | 0.061 |
| CC(C)(C)[C@H]1CCC[C@H]2[C@H]3CCC[C@H](S(C)(=O)=O)[C@@H]3C[C@H]21 | 0.258 |
| CC(C)(C)[C@H]1CCC[C@H]2[C@H]3CCC[C@@H](S(C)(=O)=O)[C@@H]3C[C@@H]21 | 0.116 |